Proton affinities of COC(=O)c1cnc(CN)cn1 (calculated, isolated molecules, 298.15 K, machine-learned potential, ±0.5 kcal/mol)

ion formed	atom	proton affinity (kcal/mol)
COC(=O)c1c[nH+]c(CN)cn1	N	222.2
COC(=O)c1cnc(CN)c[nH+]1	N	221.2
COC(=O)c1cnc(C[NH3+])cn1	N	219.8
COC(=[OH+])c1cnc(CN)cn1	O	209.9
C[OH+]C(=O)c1cnc(CN)cn1	O	192.7